## Enthalpies of isomers (calculated, gas phase, 298.15 K, from a machine-learned potential, ±0.8 kJ/mol)

### C8H12O2

isomer: ΔH relative to the lowest isomer listed (kJ/mol)
- COC(=O)/C=C/C1CCC1: 0
- COC(=O)/C=C\C1CCC1: 8

### C6H11NO2S

- CC(=O)[C@H]1C[C@H](O)SCN1: 0
- CC(=O)[C@H]1C[C@@H](O)SCN1: 7

### C6H13NO2

- COC/C(=N/O)C(C)C: 0
- COC/C(=N\O)C(C)C: 1

### C13H23F3N6O2

- N[C@H]1NC[C@H]2[C@@H](N1)N[C@@H]1CC[C@](N)(O)[C@@H](C=O)NC[C@@]12C(F)(F)F: 0
- N[C@H]1NC[C@@H]2[C@H](N1)N[C@H]1CC[C@](N)(O)[C@H](C=O)NC[C@]12C(F)(F)F: 13
- N[C@H]1NC[C@H]2[C@@H](N1)N[C@H]1CC[C@@](N)(O)[C@@H](C=O)NC[C@]21C(F)(F)F: 17
- N[C@H]1NC[C@H]2[C@H](N1)N[C@@H]1CC[C@@](N)(O)[C@@H](C=O)NC[C@]12C(F)(F)F: 25